**Deprotonation enthalpies (computed, isolated molecules, 298.15 K, ±0.5 kcal/mol)**

C=CCC=C(C)CO

| ion formed | atom | deprotonation enthalpy (kcal/mol) |
| --- | --- | --- |
| C=CCC=C(C)C[O-] | O | 373.3 |

CC#CC=C(C)N

| ion formed | atom | deprotonation enthalpy (kcal/mol) |
| --- | --- | --- |
| CC#CC=C(C)[NH-] | N | 365.8 |

CC(=CB(O)O)CCO

| ion formed | atom | deprotonation enthalpy (kcal/mol) |
| --- | --- | --- |
| CC(=CB([O-])O)CCO | O | 352.4 |

CC(=CB(O)O)c1ccc(C(F)(F)F)cc1

| ion formed | atom | deprotonation enthalpy (kcal/mol) |
| --- | --- | --- |
| CC(=CB([O-])O)c1ccc(C(F)(F)F)cc1 | O | 347.5 |